Reaction thermochemistry (calculated, isolated molecules, 298.15 K, ±0.6 kcal/mol):

reaction: type, heat of reaction (kcal/mol), ΔG (kcal/mol), log10 K
C=C(OCS(N)(=O)=O)c1ncn[nH]1 + hydrogen chloride (Cl) ⇌ CC(Cl)(OCS(N)(=O)=O)c1ncn[nH]1: addition of hydrogen chloride to the C=C bond, -14.1, -1.8, 1.3
NCC=CC=C=O + water (O) ⇌ NCC(O)CC=C=O: addition of water to the C=C bond, -10.0, 1.6, -1.2
C#CCOC(=O)C(O)Br ⇌ C#CCOC(=O)C(=O)Br + hydrogen ([H][H]): loss of hydrogen from the alcohol, 21.4, 12.4, -9.1